# Calculated electron affinities of radicals (isolated molecules, 298.15 K, from a machine-learned potential, ±0.5 kcal/mol)

{"radical": "[NH]c1nc(-c2ccccc2)cs1", "anion": "[NH-]c1nc(-c2ccccc2)cs1", "electron_affinity_kcal_per_mol": 51.4}